Computed positions (Å), relaxed molecules. Atoms in the order of the SMILES, hydrogens last

Positions:
O1 2.080 0.743 -0.343
C2 1.269 1.491 0.138
O3 0.858 2.639 -0.394
C4 1.500 2.987 -1.635
C5 0.876 4.286 -2.071
O6 1.125 5.328 -1.152
O7 0.629 1.323 1.295
C8 0.905 0.070 1.956
C9 0.067 -1.038 1.388
C10 0.599 -1.928 0.457
C11 -0.189 -2.939 -0.076
C12 -1.516 -3.059 0.323
C13 -2.377 -4.121 -0.297
F14 -1.687 -5.241 -0.542
F15 -2.889 -3.716 -1.469
F16 -3.409 -4.451 0.484
C17 -2.060 -2.176 1.249
C18 -1.264 -1.171 1.780
H19 1.334 2.195 -2.363
H20 2.569 3.099 -1.460
H21 1.318 4.590 -3.018
H22 -0.197 4.141 -2.223
H23 0.761 5.057 -0.306
H24 1.965 -0.151 1.869
H25 0.649 0.260 2.995
H26 1.627 -1.816 0.143
H27 0.224 -3.632 -0.793
H28 -3.089 -2.282 1.558
H29 -1.679 -0.484 2.506

Bonds of each atom but hydrogen, with their lengths:
O1: C2 1.204
C2: O1 1.204, O3 1.330, O7 1.333
O3: C2 1.330, C4 1.440
C4: O3 1.440, C5 1.506, H19 1.088, H20 1.089
C5: C4 1.506, O6 1.411, H21 1.088, H22 1.093
O6: C5 1.411, H23 0.960
O7: C2 1.333, C8 1.443
C8: O7 1.443, C9 1.501, H24 1.086, H25 1.087
C9: C8 1.501, C10 1.394, C18 1.394
C10: C9 1.394, C11 1.388, H26 1.081
C11: C10 1.388, C12 1.391, H27 1.079
C12: C11 1.391, C13 1.501, C17 1.390
C13: C12 1.501, F14 1.338, F15 1.342, F16 1.336
F14: C13 1.338
F15: C13 1.342
F16: C13 1.336
C17: C12 1.390, C18 1.388, H28 1.080
C18: C9 1.394, C17 1.388, H29 1.082

Double bond: O1=C2
Aromatic bonds: C9:C10, C9:C18, C10:C11, C11:C12, C12:C17, C17:C18

SMILES: O=C(OCCO)OCc1ccc(C(F)(F)F)cc1

---

Positions:
C1 -1.747 0.890 3.322
C2 -1.380 0.196 2.032
O3 -0.938 -0.935 2.016
N4 -1.614 0.958 0.913
C5 -1.481 0.651 -0.450
N6 -1.868 1.585 -1.232
C7 -0.869 -0.647 -0.846
Si8 1.021 -0.544 -0.974
C9 1.428 0.536 -2.443
C10 1.657 -2.277 -1.239
C11 1.761 0.197 0.568
H12 -1.663 1.973 3.255
H13 -1.099 0.517 4.108
H14 -2.775 0.637 3.575
H15 -2.001 1.878 1.052
H16 -1.740 1.302 -2.199
H17 -1.243 -0.909 -1.838
H18 -1.124 -1.436 -0.144
H19 1.046 0.107 -3.371
H20 0.992 1.530 -2.327
H21 2.506 0.657 -2.551
H22 1.214 -2.730 -2.128
H23 1.421 -2.911 -0.383
H24 2.740 -2.279 -1.370
H25 2.845 0.272 0.467
H26 1.375 1.202 0.748
H27 1.537 -0.415 1.441

Bonds of each atom but hydrogen, with their lengths:
C1: C2 1.510, H12 1.088, H13 1.085, H14 1.088
C2: C1 1.510, O3 1.214, N4 1.374
O3: C2 1.214
N4: C2 1.374, C5 1.403, H15 1.008
C5: N4 1.403, N6 1.278, C7 1.489
N6: C5 1.278, H16 1.016
C7: C5 1.489, Si8 1.897, H17 1.092, H18 1.086
Si8: C7 1.897, C9 1.868, C10 1.865, C11 1.864
C9: Si8 1.868, H19 1.091, H20 1.092, H21 1.090
C10: Si8 1.865, H22 1.092, H23 1.091, H24 1.091
C11: Si8 1.864, H25 1.091, H26 1.092, H27 1.089

Double bonds: C2=O3, C5=N6

SMILES: CC(=O)NC(=N)C[Si](C)(C)C